# Computed isomers of C9H18 (gas phase, 298.15 K, ±0.4 kcal/mol)

isomer	relative enthalpy (kcal/mol)
CCC/C=C/C(C)(C)C	0.0
C=CCC(C)(C)C(C)C	3.3
CCC(C)(C)C1CCC1	7.3
CC(C)C[C@H](C)C1CC1	8.8
CC[C@H](C)CCC1CC1	11.3